Conformers (computed, isolated molecules, atoms numbered as in the SMILES, hydrogens last, ±0.4 kJ/mol):

**O=C(Oc1cc[nH]c1)[C@@H]1CN[C@@H]2CNCC[C@@H]2C1**

conformer  shape                                                                                                                                                         ΔE (kJ/mol)
1          O1-C2-O3-C4 2°; C2-O3-C4-C5 -178°; O1-C2-C9-C10 -5°; C2 on C9 axial; C13 on C12 equatorial; C16 on C17 axial; N11 on C12 axial; C18 on C17 equatorial         0.0
2          O1-C2-O3-C4 -4°; C2-O3-C4-C5 -176°; O1-C2-C9-C10 180°; C2 on C9 axial; C13 on C12 equatorial; C16 on C17 axial; N11 on C12 axial; C18 on C17 equatorial       8.9
3          O1-C2-O3-C4 1°; C2-O3-C4-C5 32°; O1-C2-C9-C10 -3°; C2 on C9 axial; C13 on C12 equatorial; C16 on C17 axial; N11 on C12 axial; C18 on C17 equatorial           11.3
4          O1-C2-O3-C4 -1°; C2-O3-C4-C5 -177°; O1-C2-C9-C10 109°; C2 on C9 equatorial; C13 on C12 axial; C16 on C17 equatorial; N11 on C12 equatorial; C18 on C17 axial  13.0
5          O1-C2-O3-C4 3°; C2-O3-C4-C5 176°; O1-C2-C9-C10 26°; C2 on C9 equatorial; C13 on C12 axial; C16 on C17 equatorial; N11 on C12 equatorial; C18 on C17 axial     13.8

**O=C(Oc1cc[nH]c1)[C@@H]1CN[C@@H]2CNCC[C@H]2C1**

conformer  shape                                                                                                                                                              ΔE (kJ/mol)
1          O1-C2-O3-C4 -1°; C2-O3-C4-C5 -177°; O1-C2-C9-C10 132°; C2 on C9 axial; C13 on C12 equatorial; C16 on C17 equatorial; N11 on C12 equatorial; C18 on C17 equatorial  0.0
2          O1-C2-O3-C4 1°; C2-O3-C4-C5 -177°; O1-C2-C9-C10 8°; C2 on C9 axial; C13 on C12 equatorial; C16 on C17 equatorial; N11 on C12 equatorial; C18 on C17 equatorial     0.8
3          O1-C2-O3-C4 2°; C2-O3-C4-C5 -180°; O1-C2-C9-C10 -44°; C2 on C9 axial; C13 on C12 equatorial; C16 on C17 equatorial; N11 on C12 equatorial; C18 on C17 equatorial   3.0
4          O1-C2-O3-C4 -4°; C2-O3-C4-C5 -60°; O1-C2-C9-C10 130°; C2 on C9 axial; C13 on C12 equatorial; C16 on C17 equatorial; N11 on C12 equatorial; C18 on C17 equatorial   5.2
5          O1-C2-O3-C4 -3°; C2-O3-C4-C5 -46°; O1-C2-C9-C10 132°; C2 on C9 axial; C13 on C12 equatorial; C16 on C17 equatorial; N11 on C12 equatorial; C18 on C17 equatorial   5.5